**Tautomeric equilibria (calculated, gas phase, 298.15 K, ±2 kJ/mol)**

tautomer A	tautomer B	ΔH (A to B) (kJ/mol)	ΔG (A to B) (kJ/mol)
CC(=O)c1cccc(CO)c1	C=C(O)c1cccc(CO)c1	51.4	53.0
CC(=O)c1cccc(S(C)(=O)=O)c1	C=C(O)c1cccc(S(C)(=O)=O)c1	48.8	50.4
COC(=O)c1cccc(OC(C)=O)c1	C=C(O)Oc1cccc(C(=O)OC)c1	102.5	104.3
COc1cccc(NC(C)=O)c1	COc1cccc(N=C(C)O)c1	45.4	48.1
COc1cccc(NC(C)=O)c1	C=C(O)Nc1cccc(OC)c1	103.1	105.6
CS(=O)(=O)c1cccc(S)c1	CS(=O)(=O)C1=CC=CC(=S)C1	103.7	103.9
CSc1cccc(S)c1	CSC1=CC=CC(=S)C1	97.7	97.1
N#Cc1cccc(O)c1	N#CC1=CC=CC(=O)C1	77.4	73.9
NC(=O)c1cccc(-c2ccccc2)c1	N=C(O)c1cccc(-c2ccccc2)c1	47.4	48.6
O=C(O)c1cccc(S)c1	O=C(O)C1=CC=CC(=S)C1	103.3	103.3
O=Cc1cccc(O)c1	O=CC1=CC=CC(=O)C1	73.3	69.8
OCc1cccc(O)c1	O=C1C=CC=C(CO)C1	71.4	68.8
Oc1cccc(-c2ccccc2)c1	O=C1C=CC=C(c2ccccc2)C1	72.3	70.0